## Conformers (computed, isolated molecules, atoms numbered as in the SMILES, hydrogens last, from a machine-learned potential, ±0.1 kcal/mol)

### NC(=O)COc1cc(Cl)ccc1N

conformer	shape	energy above the lowest (kcal/mol)
1	H14-N1-C2-O3 -4°; N1-C2-C4-O5 -12°; C2-C4-O5-C6 -73°; C4-O5-C6-C7 -48°; C11-C12-N13-H21 -19°	0.00
2	H14-N1-C2-O3 174°; N1-C2-C4-O5 20°; C2-C4-O5-C6 77°; C4-O5-C6-C7 -3°; C11-C12-N13-H21 158°	0.05
3	H14-N1-C2-O3 -7°; N1-C2-C4-O5 -16°; C2-C4-O5-C6 -81°; C4-O5-C6-C7 13°; C11-C12-N13-H21 163°	0.66
4	H14-N1-C2-O3 3°; N1-C2-C4-O5 -15°; C2-C4-O5-C6 170°; C4-O5-C6-C7 1°; C11-C12-N13-H21 152°	0.67

### NC(=O)COc1cnncn1

conformer	shape	energy above the lowest (kcal/mol)
1	H12-N1-C2-O3 -1°; N1-C2-C4-O5 -1°; C2-C4-O5-C6 -179°; C4-O5-C6-C7 180°	0.00
2	H12-N1-C2-O3 174°; N1-C2-C4-O5 -15°; C2-C4-O5-C6 -81°; C4-O5-C6-C7 -178°	0.47
3	H12-N1-C2-O3 163°; N1-C2-C4-O5 167°; C2-C4-O5-C6 -68°; C4-O5-C6-C7 174°	1.28
4	H12-N1-C2-O3 169°; N1-C2-C4-O5 -62°; C2-C4-O5-C6 92°; C4-O5-C6-C7 172°; hydrogen bond N1-H···N11 2.17 Å	1.45

### NC(=O)COc1cnsc1S(=O)(=O)Nc1ccccc1

conformer	shape	energy above the lowest (kcal/mol)
1	H21-N1-C2-O3 0°; N1-C2-C4-O5 17°; C2-C4-O5-C6 73°; C4-O5-C6-C7 36°; S9-C10-S11-O12 4°; hydrogen bond N1-H···O13 2.06 Å	0.00
2	H21-N1-C2-O3 12°; N1-C2-C4-O5 -172°; C2-C4-O5-C6 -123°; C4-O5-C6-C7 -122°; S9-C10-S11-O12 0°; hydrogen bond N14-H···O3 1.87 Å	0.79
3	H21-N1-C2-O3 1°; N1-C2-C4-O5 -20°; C2-C4-O5-C6 -72°; C4-O5-C6-C7 3°; S9-C10-S11-O12 -112°	1.70
4	H21-N1-C2-O3 -161°; N1-C2-C4-O5 -82°; C2-C4-O5-C6 -86°; C4-O5-C6-C7 -83°; S9-C10-S11-O12 -35°; hydrogen bond N14-H···O3 1.92 Å	3.17
5	H21-N1-C2-O3 5°; N1-C2-C4-O5 1°; C2-C4-O5-C6 139°; C4-O5-C6-C7 46°; S9-C10-S11-O12 165°; hydrogen bond N1-H···O12 2.19 Å	3.79